Enthalpies of homolysis (computed, gas phase, 298.15 K, ±0.5 kcal/mol)

CSCSCC(N)=O

{"bond": "N-H", "radicals_formed": "CSCSCC([NH])=O + [H]", "enthalpy_of_homolysis_kcal_per_mol": 112.1}
{"bond": "C-N", "radicals_formed": "CSCSC[C]=O + [NH2]", "enthalpy_of_homolysis_kcal_per_mol": 98.3}
{"bond": "C-H", "radicals_formed": "[CH2]SCSCC(N)=O + [H]", "enthalpy_of_homolysis_kcal_per_mol": 94.5}
{"bond": "C-H", "radicals_formed": "CS[CH]SCC(N)=O + [H]", "enthalpy_of_homolysis_kcal_per_mol": 90.0}
{"bond": "C-H", "radicals_formed": "CSCS[CH]C(N)=O + [H]", "enthalpy_of_homolysis_kcal_per_mol": 88.9}
{"bond": "C-C", "radicals_formed": "[CH2]SCSC + N[C]=O", "enthalpy_of_homolysis_kcal_per_mol": 80.2}
{"bond": "C-S", "radicals_formed": "[CH3] + NC(=O)CSC[S]", "enthalpy_of_homolysis_kcal_per_mol": 74.9}
{"bond": "C-S", "radicals_formed": "CSC[S] + [CH2]C(N)=O", "enthalpy_of_homolysis_kcal_per_mol": 70.8}
{"bond": "C-S", "radicals_formed": "[CH2]SC + NC(=O)C[S]", "enthalpy_of_homolysis_kcal_per_mol": 66.8}
{"bond": "C-S", "radicals_formed": "C[S] + [CH2]SCC(N)=O", "enthalpy_of_homolysis_kcal_per_mol": 66.4}

CSCSCC1CC1

{"bond": "C-H", "radicals_formed": "CSCSCC1[CH]C1 + [H]", "enthalpy_of_homolysis_kcal_per_mol": 109.0}
{"bond": "C-H", "radicals_formed": "CSCSC[C]1CC1 + [H]", "enthalpy_of_homolysis_kcal_per_mol": 107.3}
{"bond": "C-H", "radicals_formed": "CSCS[CH]C1CC1 + [H]", "enthalpy_of_homolysis_kcal_per_mol": 94.9}
{"bond": "C-H", "radicals_formed": "[CH2]SCSCC1CC1 + [H]", "enthalpy_of_homolysis_kcal_per_mol": 94.4}
{"bond": "C-C", "radicals_formed": "[CH2]SCSC + [CH]1CC1", "enthalpy_of_homolysis_kcal_per_mol": 92.7}
{"bond": "C-H", "radicals_formed": "CS[CH]SCC1CC1 + [H]", "enthalpy_of_homolysis_kcal_per_mol": 90.7}
{"bond": "C-S", "radicals_formed": "[CH3] + [S]CSCC1CC1", "enthalpy_of_homolysis_kcal_per_mol": 74.2}
{"bond": "C-S", "radicals_formed": "CSC[S] + [CH2]C1CC1", "enthalpy_of_homolysis_kcal_per_mol": 72.5}
{"bond": "C-S", "radicals_formed": "[CH2]SC + [S]CC1CC1", "enthalpy_of_homolysis_kcal_per_mol": 68.0}
{"bond": "C-S", "radicals_formed": "C[S] + [CH2]SCC1CC1", "enthalpy_of_homolysis_kcal_per_mol": 67.5}

CSCSCCN

{"bond": "N-H", "radicals_formed": "CSCSCC[NH] + [H]", "enthalpy_of_homolysis_kcal_per_mol": 100.9}
{"bond": "C-H", "radicals_formed": "[CH2]SCSCCN + [H]", "enthalpy_of_homolysis_kcal_per_mol": 94.5}
{"bond": "C-H", "radicals_formed": "CSCS[CH]CN + [H]", "enthalpy_of_homolysis_kcal_per_mol": 94.3}
{"bond": "C-H", "radicals_formed": "CS[CH]SCCN + [H]", "enthalpy_of_homolysis_kcal_per_mol": 90.2}
{"bond": "C-H", "radicals_formed": "CSCSC[CH]N + [H]", "enthalpy_of_homolysis_kcal_per_mol": 89.8}
{"bond": "C-N", "radicals_formed": "[CH2]CSCSC + [NH2]", "enthalpy_of_homolysis_kcal_per_mol": 85.3}
{"bond": "C-C", "radicals_formed": "[CH2]SCSC + [CH2]N", "enthalpy_of_homolysis_kcal_per_mol": 76.5}
{"bond": "C-S", "radicals_formed": "CSC[S] + [CH2]CN", "enthalpy_of_homolysis_kcal_per_mol": 75.5}
{"bond": "C-S", "radicals_formed": "[CH3] + NCCSC[S]", "enthalpy_of_homolysis_kcal_per_mol": 74.1}
{"bond": "C-S", "radicals_formed": "[CH2]SC + NCC[S]", "enthalpy_of_homolysis_kcal_per_mol": 67.1}
{"bond": "C-S", "radicals_formed": "C[S] + [CH2]SCCN", "enthalpy_of_homolysis_kcal_per_mol": 66.9}